Torsional energies of CC[C@@H](C)P(C)C, computed (isolated molecules, the rest relaxed at each angle, atoms numbered as in the SMILES, hydrogens last, machine-learned potential, ±0.1 kcal/mol)

C1-C2-C3-C4 angle (degrees),torsional energy (kcal/mol)
0,4.3
30,1.7
60,0.0
90,0.7
120,1.9
150,1.9
180,1.0
210,3.4
240,5.5
270,1.9
300,0.4
330,2.2